**Bonds broken and formed, computed (isolated molecules, 298.15 K, bond dissociation enthalpies in kJ/mol, ±2 kJ/mol)**

CC(C)(C)CC(=O)CC(N)=O + [H][H] -> CC(=O)CC(C)(C)C + NC=O
Broken: C-C in CC(C)(C)CC(=O)CC(N)=O 344.6, H-H in [H][H] 435.4
Formed: C-H in CC(=O)CC(C)(C)C 401.7, C-H in NC=O 392.6
ΔH = 780.0 - 794.3 = -14.3 kJ/mol

CC(=O)Cn1ccnn1 + CCl -> C + O=C(CCl)Cn1ccnn1
Broken: H-C in CC(=O)Cn1ccnn1 401.2, C-Cl in CCl 349.7
Formed: H-C in C 438.0, C-Cl in O=C(CCl)Cn1ccnn1 312.7
ΔH = 750.9 - 750.7 = 0.2 kJ/mol

CCc1cccc(S(=O)(=O)NC[N+](=O)[O-])c1 + [H][H] -> C + Cc1cccc(S(=O)(=O)NC[N+](=O)[O-])c1
Broken: C-C in CCc1cccc(S(=O)(=O)NC[N+](=O)[O-])c1 330.1, H-H in [H][H] 435.4
Formed: C-H in C 438.0, C-H in Cc1cccc(S(=O)(=O)NC[N+](=O)[O-])c1 378.5
ΔH = 765.5 - 816.5 = -51.0 kJ/mol

CCC(=O)CC1CC1 + OO -> OCC1CC1 + CCC(=O)O
Broken: C-C in CCC(=O)CC1CC1 336.6, O-O in OO 209.5
Formed: C-O in OCC1CC1 384.6, C-O in CCC(=O)O 457.8
ΔH = 546.1 - 842.4 = -296.3 kJ/mol